Computed enthalpies of isomers (isolated molecules, 298.15 K)

C11H15NO8 (±0.3 kcal/mol):

isomer,ΔH relative to the lowest isomer listed (kcal/mol)
O=C(O)[C@@H]1CCCC[C@@H](C(=O)O)[C@@](/C=N/O)(C(=O)O)O1,3.4
O=C(O)[C@@H]1CCCC[C@@H](C(=O)O)[C@](/C=N/O)(C(=O)O)O1,1.0
O=C(O)[C@@H]1CCCC[C@H](C(=O)O)[C@@](/C=N/O)(C(=O)O)O1,0.0
O=C(O)[C@@H]1CCCC[C@@H](C(=O)O)[C@](/C=N\O)(C(=O)O)O1,3.6

C7H9O2P (±0.2 kcal/mol):

isomer,ΔH relative to the lowest isomer listed (kcal/mol)
c1coc(C[P@@H][C@H]2CO2)c1,0.0
c1coc(C[P@@H][C@@H]2CO2)c1,0.4

C7H9NO3S (±0.2 kcal/mol):

isomer,ΔH relative to the lowest isomer listed (kcal/mol)
C=C[C@@H](S/C=C\C(C)=O)[N+](=O)[O-],0.0
C=C[C@@H](S/C=C/C(C)=O)[N+](=O)[O-],2.2

C7H16N3O3PS (±0.2 kcal/mol):

isomer,ΔH relative to the lowest isomer listed (kcal/mol)
C/C(=N\O)[C@@H]1NC[C@]1(P(C)C)S(N)(=O)=O,0.7
C/C(=N/O)[C@@H]1NC[C@@]1(P(C)C)S(N)(=O)=O,2.8
C/C(=N/O)[C@@H]1NC[C@]1(P(C)C)S(N)(=O)=O,3.6
C/C(=N\O)[C@@H]1NC[C@@]1(P(C)C)S(N)(=O)=O,0.0

C8H10O3 (±0.2 kcal/mol):

isomer,ΔH relative to the lowest isomer listed (kcal/mol)
C=C[C@@H](O/C=C\C=O)C(C)=O,2.6
C=C[C@@H](O/C=C/C=O)C(C)=O,0.0

C13H20N4O2 (±0.8 kcal/mol):

isomer,ΔH relative to the lowest isomer listed (kcal/mol)
NNC[C@@H]1CNC[C@](O)(CC(=O)c2cccnc2)C1,40.5
NC/C(=N\O)c1ccncc1[C@@H](O)[C@@H]1CCCCN1,51.5
CN(c1cc[nH]c1)[C@@H]1CC[C@@H]2N[C@H](C(=O)O)N[C@@H]2C1,19.6
NNc1c(/C=N/O)cccc1CCN1CCCOC1,84.2
C[C@@H](N)O[C@H]1CC[C@@H](CC(=O)c2cncnn2)CC1,39.4
COC(=O)c1ccc(N(C)[C@@H]2CC[C@H]2N(C)C)nn1,63.4
CCOc1ccc([C@@H](C)NC(=O)[C@@H]2CCNC2)nn1,28.2
c1ncc2c(n1)CN[C@@H](OC[C@@H]1NCCO1)CCC2,37.9
N[C@@]1(CO)CNC[C@@H]1/C=C/c1cncc(CCO)n1,36.0
CC(C)(C)C(C)(C)c1nonc1CNc1ccno1,93.1
NC(=O)[C@@H]1CC[C@@H]2CCC[C@@H]2[C@H]1COc1ncn[nH]1,0.0
CC(=O)N[C@@H]1CCCC[C@H]1CC(=O)c1cn(C)nn1,10.9